**Proton affinities (computed, isolated molecules, 298.15 K, ±0.02 eV)**

N#CN1CCC(Br)CC1

ion formed: atom, proton affinity (eV)
- [NH+]#CN1CCC(Br)CC1: N, 8.958
- N#C[NH+]1CCC(Br)CC1: N, 8.356

N#CN1CCC(C(=O)O)CC1

- [NH+]#CN1CCC(C(=O)O)CC1: N, 9.033
- N#C[NH+]1CCC(C(=O)O)CC1: N, 8.636

N#CN1CCC(CN)CC1

- N#CN1CCC(C[NH3+])CC1: N, 9.305
- [NH+]#CN1CCC(CN)CC1: N, 9.157

N#CN1CCC(CO)CC1

- [NH+]#CN1CCC(CO)CC1: N, 9.189
- N#C[NH+]1CCC(CO)CC1: N, 8.660

N#CN1CCC(F)CC1

- [NH+]#CN1CCC(F)CC1: N, 8.942
- N#C[NH+]1CCC(F)CC1: N, 8.336

N#CN1CCC(O)CC1

- [NH+]#CN1CCC(O)CC1: N, 9.121
- N#C[NH+]1CCC(O)CC1: N, 8.550
- N#CN1CCC([OH2+])CC1: O, 7.827

N#CN1CCC(S)CC1

- [NH+]#CN1CCC(S)CC1: N, 8.995
- N#C[NH+]1CCC(S)CC1: N, 8.402
- N#CN1CCC([SH2+])CC1: S, 8.050

N#CN1CCCCC1

- [NH+]#CN1CCCCC1: N, 9.071
- N#C[NH+]1CCCCC1: N, 8.473